# Vibrations of CC(C)CSC[N+](=O)[O-], C5H11NO2S (computed, isolated molecules, harmonic)

Vibrational wavenumbers, cm⁻¹: 17, 35, 59, 145, 165, 222, 237, 250, 296, 342, 409, 426, 472, 607, 718, 745, 816, 817, 863, 922, 933, 948, 971, 978, 1117, 1145, 1203, 1213, 1254, 1285, 1306, 1364, 1376, 1398, 1407, 1423, 1450, 1460, 1496, 1499, 1510, 1518, 1612, 3029, 3030, 3035, 3048, 3102, 3106, 3109, 3110, 3118, 3123, 3190
Zero-point energy: 433 kJ/mol
Entropy at 298.15 K (vibrations below 60 cm^-1 counted as 60): 429.5 J/(mol K)
Rotational constants (GHz): 2.368, 0.805, 0.677